Geometry (computed, gas phase, Å, at the energy minimum)

CN(/C=C\[SiH3])Cc1ccc([N+](=O)[O-])cc1, C10H14N2O2Si:

29
C10H14N2O2Si
H -3.5865 -1.9652 -0.4342
C 1.0041 0.2074 -0.9245
N 4.3937 -0.7809 1.4057
C 3.2176 -0.4356 0.5979
C -1.5823 1.5298 -0.0132
C 0.9352 -0.8173 0.0214
H -1.9423 -1.2715 -1.8531
Si -3.8433 -0.3206 1.4107
H 4.2492 1.1256 -0.4326
H -4.6818 0.8794 1.1898
H -1.1462 2.4650 -0.3618
C 2.0428 -1.1475 0.7885
N -1.4547 0.5409 -1.0594
H -4.7036 -1.3650 2.0005
H 2.2534 1.7154 -1.8018
H -2.6351 1.7085 0.1943
C -3.1366 -1.0209 -0.1464
H -2.8179 0.0474 2.4092
C -0.2004 0.5463 -1.7784
H 2.0097 -1.9366 1.5228
O 4.2839 -1.7034 2.1993
C -2.1832 -0.6200 -1.0190
O 5.4109 -0.1253 1.2342
C 3.3178 0.5928 -0.3242
H -0.0520 1.5318 -2.2246
H -1.0785 1.2352 0.9113
H 0.0073 -1.3547 0.1662
C 2.1971 0.9099 -1.0815
H -0.2784 -0.1707 -2.5971

Rotational constants (GHz): 1.100, 0.229, 0.204

C#Cc1cccc(NC(=O)CC(=O)OC)c1, C12H11NO3:

27
C12H11NO3
H -1.2591 -0.4096 -1.5229
H -1.4705 -3.0241 4.0105
O -0.0399 -1.5197 3.9550
H 1.9828 -0.5205 3.1342
H -0.0396 2.5719 -4.3399
C -1.9194 0.7419 -3.8220
H -1.2880 -1.9981 5.4621
H -3.7344 0.2621 -5.0949
H 2.3175 1.8411 -0.8218
C 0.1193 -1.4472 2.6352
C 0.1305 2.0346 -3.4191
H 1.9337 3.0718 -2.9295
C -2.8853 0.4859 -4.4989
H -2.1112 -1.3711 4.0058
H 2.0777 -1.8583 2.0006
C 1.5007 -0.9714 2.2737
C -1.3196 -2.0138 4.3797
O 2.5500 0.8062 1.1072
C 1.2324 2.3085 -2.6243
O -0.7439 -1.7584 1.8452
C -0.7739 1.0455 -3.0197
H -0.0372 -0.7916 0.3325
C 1.6266 0.0156 1.1142
C 1.4609 1.6223 -1.4353
N 0.6901 -0.1147 0.1407
C 0.5557 0.6377 -1.0375
C -0.5559 0.3533 -1.8307

Rotational constants (GHz): 0.950, 0.252, 0.203

CC(=O)COCOCCC#N, C7H11NO3:

22
C7H11NO3
O 0.5047 0.5088 -1.8743
H -2.3185 1.6075 1.8431
H -0.7731 2.0812 2.5533
H 1.5895 -3.1084 -0.4645
H 2.4636 -2.4628 0.9545
H 0.3723 1.6629 0.3877
H -0.9738 2.8152 0.1787
H 1.2751 -1.3381 -2.2523
O 1.9031 -0.0174 0.4071
C 1.5705 -2.3778 0.3429
C 1.4426 -0.9723 -0.1733
C -0.8163 0.9553 -1.7788
H -1.4841 0.3373 -2.3816
C -1.2423 1.4430 1.8058
N -0.8021 -1.0668 2.4120
C 0.6859 -0.8296 -1.4840
O -1.3356 0.8907 -0.4836
C -0.7095 1.7827 0.4247
H -0.7980 1.9817 -2.1492
H 0.7009 -2.5761 0.9717
C -0.9880 0.0434 2.1508
H -0.2669 -1.3603 -1.3908

Rotational constants (GHz): 1.242, 1.080, 0.694

OCCC/C(CCO)=N/O, C6H13NO3:

23
C6H13NO3
H -1.5090 1.1748 -0.8456
H 0.3774 2.6403 -0.4771
H 0.6041 0.3373 1.5260
H 1.8160 -1.6476 0.7537
O -0.7694 -1.8784 1.3069
H -0.7708 -2.2520 -0.7357
H -1.2204 -1.0438 1.1241
C 0.9197 0.8570 0.6215
H 1.9439 1.1915 0.8066
O -1.9489 0.7626 1.0698
H 0.6023 -0.3019 -3.4403
N 0.7158 0.2682 -1.6717
C -0.1188 -2.3326 0.1376
H 0.0990 -3.3873 0.2975
H -2.0524 2.5788 0.0730
C 0.9473 -0.1595 -0.4892
O 0.7597 -0.7750 -2.6210
C -1.4275 1.6846 0.1095
H 1.7103 -2.0920 -0.9613
C 0.0200 2.0639 0.3767
H 0.0733 2.7170 1.2516
C 1.1949 -1.5957 -0.1411
H -1.9666 1.1897 1.9287

Rotational constants (GHz): 1.452, 1.116, 0.806

C[S@@](=O)c1ccc(-c2ccccc2)[nH]1, C11H11NOS:

25
C11H11NOS
H 4.0365 1.6634 -2.0234
H -4.4386 -1.2434 0.1616
H 1.6085 1.9959 -1.7953
H 3.8418 -1.6328 0.7015
C -0.9999 1.1985 -1.1662
H -4.5842 -2.0303 1.7614
C -3.9047 -1.5553 1.0573
C 3.4643 1.0074 -1.3828
C -0.1091 0.5521 -0.3260
H 1.4146 -1.3409 0.8891
C 3.3570 -0.8387 0.1515
S -3.2409 -0.0954 1.8709
C 1.3338 0.3557 -0.4368
C -2.2899 1.1141 -0.5871
C 2.0942 1.1910 -1.2611
H -3.2091 1.5134 -0.9799
H 5.1708 -0.1440 -0.7651
C -2.1435 0.4037 0.5832
H -0.4896 -0.3589 1.5778
C 1.9833 -0.6637 0.2655
N -0.8323 0.0636 0.7287
O -2.3397 -0.5990 2.9425
H -0.7498 1.6651 -2.1035
H -3.0765 -2.2156 0.8107
C 4.1030 -0.0060 -0.6744

Rotational constants (GHz): 1.636, 0.301, 0.268

C#CC(=O)C[C@@](CCl)(Oc1snnc1C#N)C(=O)OC, C11H8ClN3O4S:

28
C11H8ClN3O4S
H -3.3617 4.0861 -2.9980
C -0.6243 -0.3297 0.0245
C 0.5214 0.3548 0.7862
N 3.6659 -0.7949 -0.5373
N 2.2577 -3.7932 0.5992
H -1.0872 -1.5185 1.7629
C 2.2012 1.9671 0.7089
O -0.0308 -1.3912 -0.7762
N 1.2533 -4.5618 0.8206
H -0.5257 0.8024 -1.7882
O -1.7509 2.1412 0.7126
C -1.5997 -0.8783 1.0527
S -0.2121 -3.8600 0.3644
H -2.0578 -0.0525 1.5859
Cl -2.8901 -1.8318 0.2835
C -1.8085 1.8489 -0.4626
H 2.5093 2.7428 0.0190
H 3.0024 1.2524 0.8663
C 1.9088 -2.5918 0.0522
H -2.0719 0.0190 -1.5167
C -2.9168 3.4450 -2.2764
O 1.0873 1.3138 0.0700
C -1.2634 0.5605 -1.0232
C 0.5573 -2.4287 -0.1556
C -2.4173 2.7345 -1.4397
O 0.8782 -0.0092 1.8772
H 1.8786 2.3903 1.6557
C 2.8968 -1.6170 -0.2681

Rotational constants (GHz): 0.444, 0.242, 0.180